Geometry, calculated (gas phase, Å, at the energy minimum)

**S=C(Cc1cccs1)OCCc1ccccc1, C14H14OS2**

31
S=C(Cc1cccs1)OCCc1ccccc1 C14H14OS2
C 0.72 2.32 -0.21
C -1.81 -1.83 1.68
H -1.44 -1.73 2.71
C 1.27 1.19 0.39
C 2.52 -1.00 0.26
H 1.70 1.76 -3.40
C 1.98 0.26 -0.37
H -2.84 2.99 1.07
H 3.43 -1.31 -0.25
H -3.09 1.72 -1.21
O 0.40 -1.77 0.98
H 0.16 3.02 0.39
C 1.57 1.60 -2.34
S -2.19 0.91 2.17
C -2.81 1.25 -0.28
H 1.20 -2.31 -0.84
H -2.55 -0.85 -0.94
C 2.12 0.48 -1.74
H 2.78 -0.82 1.31
C 1.53 -2.14 0.18
C -2.68 1.94 0.89
C -0.73 -2.46 0.85
C 0.87 2.53 -1.57
H 2.67 -0.24 -2.34
H -2.67 -2.48 1.68
C -2.17 -0.47 1.15
C -2.52 -0.13 -0.13
H 1.13 1.02 1.45
S -0.94 -3.78 -0.09
H 0.44 3.40 -2.04
H 1.94 -3.08 0.57

Rotational constants (GHz): 0.431, 0.387, 0.247

**S=C(Cc1cccs1)OCCl, C7H7ClOS2**

18
S=C(Cc1cccs1)OCCl C7H7ClOS2
C 0.52 2.94 -0.72
C 0.99 0.56 -0.29
H 1.87 -1.38 -0.29
C -0.12 -1.55 0.40
Cl -2.09 -3.03 2.62
S -0.57 -2.74 -0.61
H 0.84 2.71 -2.84
C 1.09 0.89 -1.61
C 1.19 -0.80 0.32
H 1.34 0.17 -2.37
S 0.56 1.93 0.66
C 0.81 2.26 -1.86
C -2.15 -1.56 1.62
H -2.62 -1.82 0.68
H -2.68 -0.80 2.18
H 0.27 3.99 -0.61
H 1.59 -0.72 1.33
O -0.86 -1.04 1.40

Rotational constants (GHz): 1.513, 0.380, 0.328

**S=C(Cc1cccs1)OCc1ccncc1, C12H11NOS2**

27
S=C(Cc1cccs1)OCc1ccncc1 C12H11NOS2
H 0.45 -1.31 -3.22
C -0.70 0.43 2.37
O 1.35 -1.24 -0.89
H -0.66 -0.86 0.66
C -0.07 -0.32 1.39
N -0.05 1.13 3.31
H -1.19 1.92 -1.81
C -1.05 -0.20 -2.16
C 0.32 -0.33 -2.77
C 2.06 -1.17 0.35
C 1.35 -0.16 -1.68
H -4.13 -1.09 -0.70
S -2.02 -1.58 -1.82
C -2.91 0.70 -1.10
H 3.06 -0.77 0.18
H -3.54 1.48 -0.69
C 1.28 1.09 3.27
H 0.48 0.43 -3.53
C 1.32 -0.36 1.36
C 2.01 0.37 2.33
S 2.26 1.18 -1.48
C -1.65 0.95 -1.72
C -3.23 -0.62 -1.09
H 1.80 1.66 4.03
H 2.14 -2.21 0.66
H -1.78 0.48 2.41
H 3.09 0.40 2.34

Rotational constants (GHz): 0.596, 0.372, 0.280

**S=C(Cc1ccncc1)OCc1ccccc1, C14H13NOS**

30
S=C(Cc1ccncc1)OCc1ccccc1 C14H13NOS
C -1.86 -2.01 -0.70
C -1.64 -1.54 0.59
S -1.11 1.59 2.41
C -2.52 -0.48 1.20
H -1.10 -3.29 -2.26
C -0.82 2.30 -0.48
H 2.50 -0.84 -1.39
C 0.31 -2.92 0.64
N 0.12 -3.37 -0.61
H 1.19 -3.30 1.15
C 0.94 0.57 -1.00
C -0.96 -2.92 -1.25
H -3.45 -0.39 0.64
H -0.31 -1.68 2.27
O -1.71 1.23 -0.14
H 3.72 2.88 0.35
H -2.70 -1.67 -1.28
C 0.61 1.83 -0.49
C 2.95 2.23 -0.03
H 0.16 -0.08 -1.36
H -2.74 -0.70 2.24
H 1.37 3.62 0.42
C 2.26 0.14 -1.01
H 4.30 0.65 -0.54
C -1.78 0.83 1.13
H -1.14 2.60 -1.48
C -0.53 -2.02 1.27
H -0.95 3.12 0.21
C 1.62 2.65 0.00
C 3.27 0.98 -0.53

Rotational constants (GHz): 0.556, 0.402, 0.287

**[SiH3]CC(=S)OCC1CCC1, C7H14OSSi**

24
[SiH3]CC(=S)OCC1CCC1 C7H14OSSi
H -2.59 -0.18 1.44
H -2.25 2.27 1.27
H 0.45 -0.29 1.63
H 1.67 -0.07 -3.47
H 4.18 -0.57 -1.91
H 2.74 -2.50 -2.09
H -2.27 -0.13 -1.00
C -0.73 1.26 2.63
C -1.38 1.62 1.27
H -1.51 -1.57 -0.31
C 1.53 -0.04 -2.39
C -0.52 -0.17 2.11
Si 2.85 -1.12 -1.58
H 1.65 0.98 -2.03
C 0.16 -0.53 -2.05
S -0.71 -1.55 -2.99
C -1.48 -0.48 -0.33
H -1.46 1.29 3.43
O -0.21 -0.06 -0.86
H -0.64 2.00 0.57
H 2.67 -1.11 -0.12
H 0.15 1.83 2.93
C -1.61 0.11 1.05
H -0.69 -1.00 2.79

Rotational constants (GHz): 1.362, 0.548, 0.434

**[SiH3]CC(=S)OC[C@@H]1CO1, C5H10O2SSi**

19
[SiH3]CC(=S)OC[C@@H]1CO1 C5H10O2SSi
H 3.26 -0.44 -0.22
H -2.41 -0.51 0.70
H 0.69 -2.45 -1.81
H -2.78 2.46 1.56
C -0.91 1.00 0.17
H 2.53 -1.36 -2.92
C 1.28 0.31 -0.39
C 2.24 -0.82 -0.23
H -0.57 1.96 0.57
O 0.15 0.04 0.25
C -2.04 0.47 0.98
S 1.57 1.64 -1.29
O -1.96 0.68 2.39
Si 2.09 -2.02 -1.68
H -1.19 1.14 -0.87
H 2.04 -1.36 0.70
H 2.94 -3.20 -1.41
C -2.95 1.39 1.65
H -3.97 1.09 1.84

Rotational constants (GHz): 2.038, 0.548, 0.468